## Computed bond lengths and angles (isolated molecules, atoms numbered as in the SMILES, hydrogens last)

### C=CC(=O)Cc1ccc(OC)cc1

bond,length (Å)
C1=C2,1.335
C2-C3,1.481
C3=O4,1.217
C3-C5,1.516
C5-C6,1.511
C6:C7,1.396
C7:C8,1.385
C8:C9,1.395
C9-O10,1.359
O10-C11,1.414
C9:C12,1.392
C12:C13,1.393
C13:C6,1.390

angle,value (degrees)
C1-C2-C3,124.6
C2-C3-O4,119.5
C2-C3-C5,119.8
O4-C3-C5,120.6
C3-C5-C6,111.1
C5-C6-C7,121.3
C5-C6-C13,120.5
C7-C6-C13,118.2
C6-C7-C8,121.2
C7-C8-C9,120.0
C8-C9-O10,115.8
C8-C9-C12,119.7
O10-C9-C12,124.5
C9-O10-C11,116.8

### C=CC(=O)Cc1ccco1

bond,length (Å)
C1=C2,1.336
C2-C3,1.480
C3=O4,1.215
C3-C5,1.523
C5-C6,1.490
C6:C7,1.357
C7:C8,1.432
C8:C9,1.354
C9:O10,1.362
O10:C6,1.364

angle,value (degrees)
C1-C2-C3,124.6
C2-C3-O4,120.1
C2-C3-C5,119.7
O4-C3-C5,120.3
C3-C5-C6,111.3
C5-C6-C7,132.9
C5-C6-O10,117.0
C7-C6-O10,110.1
C6-C7-C8,106.4
C7-C8-C9,106.1
C8-C9-O10,110.5
C9-O10-C6,106.9